Conformers of CC(=O)c1ccc2nc(C=O)[nH]c2c1, calculated (isolated molecules, atoms numbered as in the SMILES, hydrogens last, from a machine-learned potential, ±0.1 kcal/mol)

conformer	shape	ΔE (kcal/mol)
1	C1-C2-C4-C5 0°; N8-C9-C10-O11 180°	0.00
2	C1-C2-C4-C5 -180°; N8-C9-C10-O11 -180°	0.42
3	C1-C2-C4-C5 0°; N8-C9-C10-O11 0°	6.66
4	C1-C2-C4-C5 179°; N8-C9-C10-O11 -1°	7.38